**Computed reaction enthalpies from bond strengths (gas phase, 298.15 K, bond dissociation enthalpies in kJ/mol, ±2 kJ/mol)**

Cc1c[nH]c(C(=O)O)n1 + hydrogen ([H][H]) → water (O) + Cc1c[nH]c(C=O)n1
Broken: O-C in Cc1c[nH]c(C(=O)O)n1 470.3, H-H in hydrogen ([H][H]) 435.4
Formed: O-H in water (O) 496.4, C-H in Cc1c[nH]c(C=O)n1 393.9
ΔH = 905.7 - 890.3 = 15.4 kJ/mol